Bond dissociation enthalpies (computed, isolated molecules, 298.15 K, from a machine-learned potential, ±2 kJ/mol)

**COc1ncc(C(F)(F)F)nn1**

bond	radicals formed	bond dissociation enthalpy (kJ/mol)
C-O	[CH3] (methyl radical) + [O]c1ncc(C(F)(F)F)nn1	305
C-H	[CH2]Oc1ncc(C(F)(F)F)nn1 + [H] (hydrogen atom)	417
C-C	COc1nc[c]nn1 + F[C](F)F	437
C-H	COc1n[c]c(C(F)(F)F)nn1 + [H] (hydrogen atom)	444
C-O	C[O] (methoxy radical) + FC(F)(F)c1cn[c]nn1	460
C-F	COc1ncc([C](F)F)nn1 + [F] (fluorine atom)	497

**COc1ncc(CSC)nc1B(O)O**

bond	radicals formed	bond dissociation enthalpy (kJ/mol)
C-S	[CH2]c1cnc(OC)c(B(O)O)n1 + C[S]	260
C-O	[CH3] (methyl radical) + CSCc1cnc([O])c(B(O)O)n1	294
C-S	COc1ncc(C[S])nc1B(O)O + [CH3] (methyl radical)	314
C-H	COc1ncc([CH]SC)nc1B(O)O + [H] (hydrogen atom)	348
C-H	[CH2]SCc1cnc(OC)c(B(O)O)n1 + [H] (hydrogen atom)	394
C-C	COc1nc[c]nc1B(O)O + [CH2]SC	395
C-H	[CH2]Oc1ncc(CSC)nc1B(O)O + [H] (hydrogen atom)	416
C-O	C[O] (methoxy radical) + CSCc1cn[c]c(B(O)O)n1	444
C-H	COc1n[c]c(CSC)nc1B(O)O + [H] (hydrogen atom)	451
C-B	COc1[c]nc(CSC)cn1 + O[B]O	485
O-H	COc1ncc(CSC)nc1B([O])O + [H] (hydrogen atom)	491
B-O	COc1ncc(CSC)nc1[B]O + [OH] (hydroxyl radical)	640

**COc1ncc(Cl)c(S(=O)(=O)c2ccc3ccccc3c2)n1**

bond	radicals formed	bond dissociation enthalpy (kJ/mol)
C-S	COc1n[c]c(Cl)cn1 + O=[S](=O)c1ccc2ccccc2c1	298
C-O	[CH3] (methyl radical) + [O]c1ncc(Cl)c(S(=O)(=O)c2ccc3ccccc3c2)n1	328
C-S	COc1ncc(Cl)c([S](=O)=O)n1 + [c]1ccc2ccccc2c1	357
C-Cl	COc1nc[c]c(S(=O)(=O)c2ccc3ccccc3c2)n1 + [Cl] (chlorine atom)	402
C-H	[CH2]Oc1ncc(Cl)c(S(=O)(=O)c2ccc3ccccc3c2)n1 + [H] (hydrogen atom)	416
C-H	COc1n[c]c(Cl)c(S(=O)(=O)c2ccc3ccccc3c2)n1 + [H] (hydrogen atom)	452
C-O	C[O] (methoxy radical) + O=S(=O)(c1ccc2ccccc2c1)c1n[c]ncc1Cl	458
C-H	COc1ncc(Cl)c(S(=O)(=O)c2ccc3c[c]ccc3c2)n1 + [H] (hydrogen atom)	473
C-H	COc1ncc(Cl)c(S(=O)(=O)c2ccc3cc[c]cc3c2)n1 + [H] (hydrogen atom)	473
C-H	COc1ncc(Cl)c(S(=O)(=O)c2ccc3[c]cccc3c2)n1 + [H] (hydrogen atom)	475
C-H	COc1ncc(Cl)c(S(=O)(=O)c2c[c]c3ccccc3c2)n1 + [H] (hydrogen atom)	475
C-H	COc1ncc(Cl)c(S(=O)(=O)c2ccc3ccc[c]c3c2)n1 + [H] (hydrogen atom)	475
C-H	COc1ncc(Cl)c(S(=O)(=O)c2[c]cc3ccccc3c2)n1 + [H] (hydrogen atom)	481
C-H	COc1ncc(Cl)c(S(=O)(=O)c2[c]c3ccccc3cc2)n1 + [H] (hydrogen atom)	482

**COc1ncc(Cl)nn1**

bond	radicals formed	bond dissociation enthalpy (kJ/mol)
C-O	[CH3] (methyl radical) + [O]c1ncc(Cl)nn1	333
C-Cl	COc1nc[c]nn1 + [Cl] (chlorine atom)	389
C-H	[CH2]Oc1ncc(Cl)nn1 + [H] (hydrogen atom)	417
C-H	COc1n[c]c(Cl)nn1 + [H] (hydrogen atom)	445
C-O	C[O] (methoxy radical) + Clc1cn[c]nn1	456